**Computed bonds broken and formed (isolated molecules, 298.15 K, bond dissociation enthalpies in kcal/mol, machine-learned potential, ±0.5 kcal/mol)**

CCc1ncccc1N + O (water) → Nc1cccnc1O + CC (ethane): ΔH 0.9 kcal/mol
  broken: C-C in CCc1ncccc1N 97.8, O-H in O (water) 118.6
  formed: C-O in Nc1cccnc1O 114.5, C-H in CC (ethane) 101.0